**Reaction thermochemistry (calculated, gas phase, 298.15 K, ±0.8 kcal/mol)**

reaction: ΔH (kcal/mol) | ΔG (kcal/mol) | log10 K
CC(O)(O)C(N)Cc1ccc(Cl)cc1 ⇌ CC(=O)C(N)Cc1ccc(Cl)cc1 + O: 9.1 | -3.4 | 2.5
CC(N)Cc1ccc(Cl)cc1 + CC=O ⇌ CC(=O)C(N)Cc1ccc(Cl)cc1 + C: -8.1 | -5.9 | 4.3
CC + NC(C=O)Cc1ccc(Cl)cc1 ⇌ CC(=O)C(N)Cc1ccc(Cl)cc1 + C: -10.0 | -9.1 | 6.7
CN=C(C)C(N)Cc1ccc(Cl)cc1 + O ⇌ CC(=O)C(N)Cc1ccc(Cl)cc1 + CN: 0.7 | -0.5 | 0.3
NC(Cc1ccc(Cl)cc1)C(=O)CCl + Cl ⇌ CC(=O)C(N)Cc1ccc(Cl)cc1 + ClCl: 24.6 | 23.6 | -17.3
CC(=O)C(N)Cc1ccc(Cl)c([N+](=O)[O-])c1 + O ⇌ CC(=O)C(N)Cc1ccc(Cl)cc1 + O[N+](=O)[O-]: 23.2 | 21.2 | -15.5
CC(=O)C(N)Cc1ccc(Cl)cc1[N+](=O)[O-] + O ⇌ CC(=O)C(N)Cc1ccc(Cl)cc1 + O[N+](=O)[O-]: 28.1 | 26.3 | -19.3
CC(=O)C(N)Cc1ccc(Cl)cc1Cl + Cl ⇌ CC(=O)C(N)Cc1ccc(Cl)cc1 + ClCl: 29.4 | 28.5 | -20.9